Geometry of CC(C)[C@@]1(C)C[C@H]1N(C=O)C[C@]1(C)CS1, C12H21NOS, calculated (isolated molecules, Å, at the energy minimum)

Rotational constants (GHz): 0.889, 0.335, 0.282

36
CC(C)[C@@]1(C)C[C@H]1N(C=O)C[C@]1(C)CS1 C12H21NOS
C 1.6947 -0.4061 2.8608
C 0.2695 -0.3316 2.3172
C -0.7187 -0.7017 3.4213
C 0.0618 -1.2090 1.0909
C 0.6154 -2.6125 1.1663
C -1.2308 -1.0388 0.3474
C 0.0506 -0.6039 -0.3034
N 0.2433 0.7986 -0.5326
C 1.4564 1.3664 -0.2948
O 1.7692 2.5046 -0.5851
C -0.7349 1.5375 -1.3094
C -0.7445 1.1634 -2.7769
C 0.5797 1.2766 -3.4869
C -1.9744 1.5018 -3.5256
S -1.7798 -0.2776 -3.2268
H 1.8932 -1.3883 3.2912
H 1.8358 0.3334 3.6483
H 2.4441 -0.2228 2.0921
H 0.0669 0.7005 2.0194
H -1.7489 -0.6118 3.0799
H -0.5628 -1.7286 3.7554
H -0.5873 -0.0505 4.2854
H 0.2228 -3.1406 2.0362
H 1.7031 -2.6105 1.2327
H 0.3338 -3.1818 0.2812
H -1.7350 -1.9046 -0.0552
H -1.8834 -0.2445 0.6827
H 0.4241 -1.2490 -1.0920
H 2.1429 0.6742 0.2105
H -1.7269 1.3737 -0.8893
H -0.4705 2.5916 -1.2187
H 0.9752 2.2870 -3.3738
H 1.3080 0.5866 -3.0631
H 0.4629 1.0442 -4.5430
H -2.7894 1.9660 -2.9857
H -1.8662 1.8081 -4.5567